# Vibrations of CC(C)N[C@@H](C(=O)O)P(C)C, C7H16NO2P (calculated, isolated molecules, harmonic)

Harmonic vibrations (cm^-1): 44, 60, 72, 121, 146, 168, 198, 206, 233, 239, 243, 272, 292, 305, 348, 356, 414, 486, 579, 629, 684, 696, 733, 784, 818, 831, 851, 868, 907, 919, 936, 944, 970, 979, 1003, 1108, 1150, 1173, 1209, 1219, 1240, 1304, 1322, 1337, 1369, 1382, 1412, 1422, 1428, 1463, 1468, 1479, 1482, 1483, 1494, 1507, 1516, 1520, 1820, 2967, 3022, 3031, 3035, 3036, 3040, 3111, 3120, 3121, 3122, 3126, 3127, 3128, 3136, 3489, 3502
Zero-point energy: 145.5 kcal/mol
Entropy at 298.15 K (vibrations below 60 cm^-1 counted as 60): 484.2 J/(mol K)
Rotational constants (GHz): 1.390, 0.634, 0.545